Computed bonds broken and formed (isolated molecules, 298.15 K, bond dissociation enthalpies in kJ/mol, from a machine-learned potential, ±1.9 kJ/mol)

C#CCN=[N+]=[N-] + bromine (BrBr) -> bromoacetylene (C#CBr) + [N-]=[N+]=NCBr: ΔH 13 kJ/mol
  broken: C-C in C#CCN=[N+]=[N-] 476, Br-Br in bromine (BrBr) 192
  formed: C-Br in bromoacetylene (C#CBr) 399, C-Br in [N-]=[N+]=NCBr 256

C=C(C)CN=[N+]=[N-] + hydrogen chloride (Cl) -> C=C(C)C(Cl)N=[N+]=[N-] + hydrogen ([H][H]): ΔH 61 kJ/mol
  broken: C-H in C=C(C)CN=[N+]=[N-] 340, Cl-H in hydrogen chloride (Cl) 431
  formed: C-Cl in C=C(C)C(Cl)N=[N+]=[N-] 275, H-H in hydrogen ([H][H]) 435

CC(=O)CN=[N+]=[N-] + hydrogen ([H][H]) -> methyl azide (CN=[N+]=[N-]) + acetaldehyde (CC=O): ΔH -15 kJ/mol
  broken: C-C in CC(=O)CN=[N+]=[N-] 307, H-H in hydrogen ([H][H]) 435
  formed: C-H in methyl azide (CN=[N+]=[N-]) 384, C-H in acetaldehyde (CC=O) 373